Isomers, computed (isolated molecules, 298.15 K):

**C6H9NO (±1.5 kJ/mol)**

isomer: ΔH relative to the lowest isomer listed (kJ/mol)
- CCc1ccc(N)o1: 0.0
- C#CCC/N=C/OC: 192.2
- COC1C=CNC=C1: 82.5
- C#C[C@H]1CCN(O)C1: 284.9
- CC#CCN(C)C=O: 113.9
- C#CCCCC(N)=O: 58.0
- C=C/C=N/C[C@H]1CO1: 187.1
- C1CC(C2CC2)=NO1: 204.6

**C5H7NS (±1.4 kJ/mol)**

- C=C/C=C/C=N/S: 155.1
- SN1C=CC=CC1: 134.6
- CCc1cncs1: 0.0
- CSC/C=C\C#N: 70.2
- CC(=S)CCC#N: 55.5
- CNc1ccsc1: 35.5
- C#CC[C@H]1N[C@@H]1S: 269.5
- C=C(C)CN=C=S: 73.9
- NCc1cccs1: 21.8
- CCC(=S)CC#N: 65.0
- C#C[C@H]1CNCS1: 191.2
- C#CC(=S)CCN: 224.1

**C7H13NO2 (±0.8 kJ/mol)**

- CN(/C=C/C=O)CCCO: 0.0
- CN(/C=C\C=O)CCCO: 19.0

**C9H13F3 (±2 kJ/mol)**

- FC(F)(F)[C@H]1CC[C@@H]1C1CCC1: 169.3
- CC(C)(C)/C=C/C=C/C(F)(F)F: 113.1
- CC(C)/C(=C\C(F)(F)F)C1CC1: 170.2
- CC(C)(C)C1=C[C@H](C(F)(F)F)C1: 139.6
- CC(C)(C)CC=C=CC(F)(F)F: 178.5
- C=C[C@H]1CCCC[C@@H]1C(F)(F)F: 62.9
- C=C[C@@H]1CC[C@@H](C(F)(F)F)CC1: 54.1
- FC(F)(F)[C@H]1CCC[C@@H]1C1CC1: 101.8
- C=C[C@H]1CCC[C@@H](C(F)(F)F)C1: 54.5
- FC(F)(F)[C@H]1C[C@@H]2CCC[C@H]1C2: 0.0
- C=C[C@H](CF)C[C@H](C=C)C(F)F: 204.4
- FC(F)(F)[C@H]1CC[C@H](C2CC2)C1: 100.4

**C12H12OS (±3 kJ/mol)**

- c1coc(-c2ccc(C3CCC3)s2)c1: 129.0
- C=C[C@H](C=O)S/C=C/c1ccccc1: 134.1
- OCCc1ccc(-c2ccccc2)s1: 0.0

**C11H18N4O3S3 (±1.3 kJ/mol)**

- CS(=O)(=O)[C@]1(S)C[C@H]2NC[C@@H]2[C@@](CO)(Sc2cn[nH]c2)N1: 49.0
- CS(=O)(=O)[C@]1(S)C[C@H]2NC[C@H]2[C@](CO)(Sc2cn[nH]c2)N1: 0.0
- CS(=O)(=O)[C@]1(S)C[C@H]2NC[C@@H]2[C@](CO)(Sc2cn[nH]c2)N1: 50.7
- CS(=O)(=O)[C@]1(S)C[C@H]2NC[C@H]2[C@@](CO)(Sc2cn[nH]c2)N1: 11.6

**C10H5F3N2 (±3 kJ/mol)**

- N#Cc1c[nH]c2cc(C(F)(F)F)ccc12: 0.0
- C#Cc1ccc2nc(C(F)(F)F)[nH]c2c1: 147.3
- N#Cc1cccc2cc(C(F)(F)F)[nH]c12: 12.0
- C#Cc1nc2ccc(C(F)(F)F)cc2[nH]1: 136.1
- N#Cc1ccc2c(C(F)(F)F)c[nH]c2c1: 2.4
- N#Cc1cc2cccc(C(F)(F)F)c2[nH]1: 13.1

**C18H22F3NO2 (±1.4 kJ/mol)**

- FC(F)(F)O[C@H]1C[C@@H]2[C@H](Oc3ccccc3)CCC[C@]23CNC[C@H]13: 8.4
- FC(F)(F)O[C@H]1C[C@@H]2[C@@H](Oc3ccccc3)CCC[C@]23CNC[C@H]13: 0.0
- FC(F)(F)O[C@H]1C[C@@H]2[C@H](Oc3ccccc3)CCC[C@@]23CNC[C@@H]13: 4.6
- FC(F)(F)O[C@H]1C[C@H]2[C@H](Oc3ccccc3)CCC[C@@]23CNC[C@H]13: 139.6